**Computed heats of reaction (isolated molecules, 298.15 K, ±0.7 kcal/mol)**

reaction: type | ΔH (kcal/mol) | Gibbs energy of reaction (kcal/mol) | log10 K
CC(C)C1CCC(N)C(CN)C1 + chlorine, ClCl → CC(C)C1CC(CN)C(N)CC1Cl + hydrogen chloride, Cl: chlorination of a saturated carbon | -29.6 | -28.9 | 21.2
CC(C)C1CCC(N)C(CN)C1 + methane, C → CC(C)C1CCC(N)C(C)C1 + methylamine, CN: exchange of groups with methane | 4.5 | 2.4 | -1.7